Electron affinities of radicals, computed (isolated molecules, 298.15 K, machine-learned potential, ±0.02 eV):

radical,anion,electron affinity (eV)
COC(=O)C=C[CH]C=O,COC(=O)C=C[CH-]C=O,2.707
[C]#CCCC=C,[C-]#CCCC=C,2.954
[C]#CCC1CN1C=O,[C-]#CCC1CN1C=O,3.251